Enthalpies of homolysis of N#CNC(=O)NS, calculated (gas phase, 298.15 K, ±0.4 kcal/mol)

bond: radicals formed | enthalpy of homolysis (kcal/mol)
- N-S: N#CNC([NH])=O + [SH] | 72.2
- S-H: N#CNC(=O)N[S] + [H] | 73.7
- C-N: N#CN[C]=O + [NH]S | 81.6
- C-N: N#C[NH] + O=[C]NS | 82.4
- N-H: N#CNC(=O)[N]S + [H] | 85.5
- N-H: N#C[N]C(=O)NS + [H] | 100.3
- C-N: [C]#N + [NH]C(=O)NS | 116.7